Enthalpies of homolysis of Nc1cc([N+](=O)[O-])c(N)o1, calculated (isolated molecules, 298.15 K, ±2 kJ/mol):

| bond | radicals formed | enthalpy of homolysis (kJ/mol) |
| --- | --- | --- |
| N-H | [NH]c1cc([N+](=O)[O-])c(N)o1 + [H] (hydrogen atom) | 316.9 |
| N-H | [NH]c1oc(N)cc1[N+](=O)[O-] + [H] (hydrogen atom) | 325.9 |
| C-N | Nc1[c]cc(N)o1 + O=[N+][O-] | 347.6 |
| C-N | [NH2] (amino radical) + Nc1o[c]cc1[N+](=O)[O-] | 471.1 |
| C-H | Nc1[c]c([N+](=O)[O-])c(N)o1 + [H] (hydrogen atom) | 487.2 |
| C-N | Nc1cc([N+](=O)[O-])[c]o1 + [NH2] (amino radical) | 503.1 |